Conformers, computed (gas phase, atoms numbered as in the SMILES, hydrogens last, machine-learned potential, ±0.004 eV):

**Oc1c[nH]c2cc(S)ccc12**

conformer: shape, ΔE (eV)
1: H12-O1-C2-C3 176°; C6-C7-S8-H16 142°, 0.000
2: H12-O1-C2-C3 1°; C6-C7-S8-H16 146°, 0.001
3: H12-O1-C2-C3 177°; C6-C7-S8-H16 45°, 0.015
4: H12-O1-C2-C3 0°; C6-C7-S8-H16 51°, 0.020

**CC(=O)CCC(=O)C(C)=O**

1: C1-C2-C4-C5 169°; C2-C4-C5-C6 59°; C4-C5-C6-O7 52°; C5-C6-C8-C9 158°, 0.000
2: C1-C2-C4-C5 -164°; C2-C4-C5-C6 -45°; C4-C5-C6-O7 147°; C5-C6-C8-C9 157°, 0.028
3: C1-C2-C4-C5 180°; C2-C4-C5-C6 -180°; C4-C5-C6-O7 0°; C5-C6-C8-C9 179°, 0.083
4: C1-C2-C4-C5 -179°; C2-C4-C5-C6 180°; C4-C5-C6-O7 -101°; C5-C6-C8-C9 177°, 0.113

**OB(O)CB[SiH3]**

1: H7-O1-B2-O3 0°; O1-B2-O3-H8 -178°; O1-B2-C4-B5 104°; B2-C4-B5-Si6 83°, 0.000
2: H7-O1-B2-O3 1°; O1-B2-O3-H8 179°; O1-B2-C4-B5 -70°; B2-C4-B5-Si6 85°, 0.016
3: H7-O1-B2-O3 0°; O1-B2-O3-H8 177°; O1-B2-C4-B5 -113°; B2-C4-B5-Si6 100°, 0.036